Distorted molecules, computed positions (Å), displacements from the relaxed shape (Å), forces (eV/Å, ±0.009) and work on the way back, half of force times distance (eV). Atoms in the order of the SMILES, hydrogens last

COC(=O)c1ccc(OS(=O)(=O)O)cc1:

atom x y z dx dy dz Fx Fy Fz work
C1 -1.543 0.922 4.171 0.003 0.001 0.014 -1.004 0.613 -1.146 0.009
O2 -1.386 0.718 2.748 -0.033 -0.032 0.000 -0.018 -0.067 0.270 -0.001
C3 -0.462 -0.202 2.436 -0.034 -0.037 0.011 0.405 0.752 0.001 0.021
O4 0.197 -0.799 3.245 -0.001 -0.003 0.005 -0.061 -0.327 0.307 -0.001
C5 -0.252 -0.294 0.980 0.009 0.015 0.026 -1.200 0.732 -1.450 0.019
C6 0.652 -1.181 0.469 -0.032 0.045 -0.027 1.654 -2.209 1.033 0.090
C7 0.868 -1.428 -0.890 -0.016 -0.030 -0.024 -0.271 0.907 1.633 0.031
C8 0.145 -0.648 -1.723 0.021 -0.003 0.023 -0.834 0.500 -2.279 0.036
O9 0.292 -0.895 -3.127 -0.006 -0.019 -0.010 0.401 0.838 0.257 0.010
S10 1.133 0.200 -3.947 -0.012 0.030 0.000 0.712 -2.808 -1.879 0.046
O11 1.194 -0.339 -5.277 -0.011 0.026 -0.033 -0.182 0.885 1.834 0.018
O12 0.684 1.493 -3.655 -0.003 0.010 0.012 -0.373 1.083 0.349 -0.008
O13 2.592 0.006 -3.333 0.020 -0.005 -0.036 -0.245 1.039 0.783 0.019
C14 -0.804 0.294 -1.337 0.021 0.024 -0.019 1.032 -1.188 2.990 0.032
C15 -1.010 0.459 0.051 0.003 0.022 0.004 0.805 -0.653 -0.833 0.008
H16 -0.629 1.255 4.590 -0.015 0.038 -0.041 0.851 0.072 0.465 0.015
H17 -1.897 0.013 4.597 -0.003 0.020 -0.007 -0.086 -0.568 0.565 0.008
H18 -2.296 1.710 4.261 -0.003 0.011 0.006 0.158 -0.256 -0.043 0.002
H19 1.211 -1.810 1.194 -0.039 -0.016 -0.026 -0.390 0.586 -0.501 -0.009
H20 1.592 -2.117 -1.232 -0.013 -0.014 0.019 0.459 -0.598 -0.314 0.002
H21 2.757 0.723 -2.666 0.045 -0.025 0.023 -0.278 -0.886 -0.858 0.005
H22 -1.366 0.812 -2.026 0.024 -0.024 0.016 -0.976 1.032 -1.412 0.035
H23 -1.737 1.144 0.400 0.008 0.002 -0.011 -0.556 0.522 0.229 0.003

Sum of the work: 0.388 eV. Energy above the relaxed shape: 0.386 eV

OCC=C=C[C@H]1CO1:

atom x y z dx dy dz Fx Fy Fz work
O1 2.219 2.234 2.277 0.063 0.039 0.017 -2.635 -2.251 1.736 0.112
C2 1.484 1.983 1.032 -0.041 -0.025 0.029 5.946 2.140 -0.115 0.150
C3 1.538 0.629 0.624 -0.027 0.058 0.055 -1.898 -6.697 -2.292 0.232
C4 0.403 -0.166 0.252 -0.084 -0.031 -0.091 9.152 6.540 3.360 0.639
C5 -0.586 -0.874 0.089 0.015 -0.053 -0.004 -4.668 -3.026 0.105 -0.045
C6 -1.186 -0.905 -1.215 0.028 -0.019 0.035 -0.482 0.380 -2.560 0.055
C7 -1.997 -2.005 -1.667 0.024 0.035 -0.017 -1.347 -3.091 1.507 0.083
O8 -2.614 -0.768 -1.294 0.031 0.041 -0.011 -0.078 -0.532 0.183 0.013
H9 1.730 1.653 2.993 0.032 0.006 0.092 1.572 1.777 -2.008 0.062
H10 2.130 2.649 0.357 0.041 0.025 0.052 -1.045 -0.978 0.451 0.022
H11 0.560 2.336 0.987 0.068 -0.026 -0.030 -4.102 1.701 0.423 0.168
H12 2.542 0.064 0.528 0.000 -0.048 0.058 -1.693 1.220 0.194 0.024
H13 -1.122 -1.400 0.896 -0.026 -0.030 0.009 0.416 0.167 -0.364 0.010
H14 -0.728 -0.337 -2.040 -0.009 -0.026 -0.018 0.248 -0.167 0.783 0.006
H15 -2.099 -2.323 -2.707 -0.003 -0.024 -0.009 0.189 0.434 0.209 0.006
H16 -2.189 -2.938 -0.922 -0.026 -0.088 0.024 0.423 2.384 -1.611 0.130

Sum of the work: 1.666 eV. Energy above the relaxed shape: 1.704 eV

COC(CF)(CC(N)=O)OC:

atom x y z dx dy dz Fx Fy Fz work
C1 -1.349 0.893 1.369 0.000 0.000 0.000 -0.074 0.044 0.220 0.000
O2 -1.510 0.012 0.263 0.000 0.000 0.000 0.189 -0.104 -0.097 0.000
C3 -0.328 -0.467 -0.311 0.000 0.000 0.000 -0.750 -0.481 -0.769 0.000
C4 -0.854 -1.478 -1.326 0.000 0.000 0.000 -0.040 0.082 -0.052 0.000
F5 0.180 -1.926 -2.126 0.000 0.000 0.000 0.005 0.014 0.016 0.000
C6 0.612 -1.176 0.667 0.000 0.000 0.000 -1.647 -1.314 -4.053 0.000
C7 1.426 -0.285 1.314 0.017 0.072 -0.358 -3.048 -5.804 16.105 3.118
N8 2.237 0.579 1.148 0.000 0.000 0.000 4.122 5.830 -5.172 0.000
O9 1.355 -0.598 2.864 0.000 0.000 0.000 0.050 1.068 -6.197 0.000
O10 0.413 0.561 -0.928 0.000 0.000 0.000 0.130 -0.053 0.141 0.000
C11 -0.246 1.234 -1.992 0.000 0.000 0.000 -0.013 0.066 -0.053 0.000
H12 -0.650 1.695 1.129 0.000 0.000 0.000 -0.018 0.012 -0.005 0.000
H13 -2.330 1.316 1.562 0.000 0.000 0.000 0.010 0.019 -0.043 0.000
H14 -1.003 0.359 2.253 0.000 0.000 0.000 0.101 0.004 -0.024 0.000
H15 -1.610 -1.016 -1.957 0.000 0.000 0.000 -0.012 -0.031 -0.010 0.000
H16 -1.285 -2.329 -0.804 0.000 0.000 0.000 -0.010 -0.004 0.017 0.000
H17 0.023 -1.885 1.245 0.000 0.000 0.000 0.430 0.501 0.579 0.000
H18 1.326 -1.736 0.060 0.000 0.000 0.000 -0.269 -0.464 -0.475 0.000
H19 2.724 1.171 1.797 0.000 0.000 0.000 -0.331 -0.579 0.614 0.000
H20 2.079 0.889 0.206 0.000 0.000 0.000 1.143 1.215 -0.781 0.000
H21 -1.266 1.499 -1.714 0.000 0.000 0.000 0.023 -0.012 0.021 0.000
H22 -0.253 0.624 -2.895 0.000 0.000 0.000 0.012 -0.011 0.019 0.000
H23 0.324 2.139 -2.179 0.000 0.000 0.000 -0.004 0.002 -0.001 0.000

Sum of the work: 3.118 eV. Energy above the relaxed shape: 3.884 eV

CC[C@H](C=O)/C=C\CF:

atom x y z dx dy dz Fx Fy Fz work
C1 1.501 -1.871 1.414 -0.020 0.028 0.025 0.435 -2.639 -0.058 0.042
C2 0.714 -1.648 0.154 0.015 -0.011 0.017 -1.379 0.269 -0.110 0.013
C3 0.102 -0.244 0.118 -0.019 -0.020 0.019 1.844 1.235 -0.832 0.038
C4 -0.874 -0.004 1.198 -0.002 0.025 -0.025 -0.707 -0.705 0.914 0.020
O5 -0.879 0.956 1.928 0.023 0.022 -0.021 -0.113 0.039 -0.059 0.000
C6 -0.598 0.043 -1.187 0.004 0.000 0.012 -0.179 -0.036 0.066 0.000
C7 -0.952 1.256 -1.620 -0.019 0.005 0.040 -0.053 -0.384 -1.222 0.025
C8 -0.648 2.529 -0.960 0.016 -0.015 0.009 -0.841 0.776 0.529 0.010
F9 -0.180 3.447 -1.900 0.003 -0.017 -0.005 0.033 -0.178 0.137 -0.001
H10 1.919 -2.954 1.372 -0.002 -0.042 -0.020 -0.565 1.796 0.323 0.040
H11 0.896 -1.782 2.327 -0.026 -0.005 0.034 0.217 0.074 -0.320 0.008
H12 2.333 -1.198 1.439 -0.026 0.008 -0.016 0.486 0.391 0.275 0.007
H13 1.298 -1.798 -0.745 -0.012 -0.014 0.009 0.314 0.066 -0.060 0.003
H14 -0.124 -2.361 0.065 0.001 -0.008 -0.004 0.241 0.063 0.163 0.000
H15 0.927 0.534 0.247 0.013 0.022 0.001 -0.884 -0.931 -0.045 0.016
H16 -1.639 -0.827 1.311 -0.018 0.011 -0.018 0.249 0.513 -0.031 -0.001
H17 -0.878 -0.826 -1.760 0.012 0.002 0.016 -0.121 -0.126 -0.209 0.003
H18 -1.455 1.383 -2.593 0.000 0.049 0.013 0.209 -0.288 0.567 0.003
H19 0.078 2.417 -0.165 0.010 -0.034 0.005 0.142 0.198 0.092 0.002
H20 -1.590 2.951 -0.540 -0.008 -0.007 0.009 0.669 -0.132 -0.121 0.003

Sum of the work: 0.231 eV. Energy above the relaxed shape: 0.239 eV